Computed enthalpies of isomers (gas phase, 298.15 K, machine-learned potential, ±0.009 eV):

C8H11N3O2S2:

isomer                              relative enthalpy (eV)
O=C(O)[C@@H]1CCC[C@@H](Sc2nnns2)C1  0.020
O=C(O)[C@@H]1CCC[C@H](Sc2nnns2)C1   0.000

C8H12O2:

isomer                   relative enthalpy (eV)
C#C[C@@H]1CCOC[C@@H]1OC  0.002
C#C[C@@H]1CCOC[C@H]1OC   0.000

C7H13NS2:

isomer                    relative enthalpy (eV)
C1C[C@@H]2SCCSC[C@H]2N1   0.146
C1C[C@@H]2SCCSC[C@@H]2N1  0.000

C8H11NO3:

isomer                         relative enthalpy (eV)
C=C[C@@H](O/C=C\C(C)=O)C(N)=O  0.007
C=C[C@@H](O/C=C/C(C)=O)C(N)=O  0.000